Calculated geometry and vibrations (gas phase, Å, at the energy minimum):

COc1ccc(/C=C/C=C/c2ccccc2)cc1, C17H16O:

34
COc1ccc(/C=C/C=C/c2ccccc2)cc1 C17H16O
H -3.24 1.49 0.36
C 0.38 -0.16 -0.07
H -6.14 2.65 -4.66
H 5.84 -2.55 4.77
H -6.27 1.78 -3.12
H 0.78 -0.37 -1.06
H -5.50 3.39 -3.17
O -4.41 1.85 -4.04
H 4.79 -2.25 0.63
C 5.15 -2.24 4.00
C -5.65 2.45 -3.71
C -1.47 0.59 -2.37
C 5.45 -2.47 2.66
H 6.37 -2.96 2.39
H 0.81 -0.31 2.04
C 3.06 -1.22 3.35
C -2.99 1.34 -0.68
C 3.96 -1.61 4.34
H 2.15 -0.72 3.64
C 2.44 -1.06 0.92
C -2.36 0.96 -3.34
H -4.85 2.15 -1.36
C 1.22 -0.51 1.05
H -0.52 0.15 -2.66
H 3.72 -1.42 5.38
C -3.91 1.72 -1.66
C 3.35 -1.44 2.00
H -1.20 0.58 1.08
C -0.84 0.39 0.07
H -2.14 0.82 -4.39
H 2.80 -1.25 -0.08
C -1.76 0.77 -1.00
C -3.59 1.52 -3.00
C 4.55 -2.07 1.68

Vibrational wavenumbers, cm⁻¹: 15, 27, 39, 41, 88, 121, 136, 160, 189, 227, 258, 275, 307, 311, 395, 408, 417, 427, 464, 498, 507, 535, 585, 627, 631, 652, 700, 728, 759, 775, 815, 830, 845, 848, 855, 873, 889, 926, 944, 956, 975, 985, 1001, 1012, 1016, 1028, 1049, 1082, 1100, 1129, 1166, 1174, 1183, 1196, 1200, 1214, 1226, 1246, 1250, 1288, 1315, 1326, 1330, 1341, 1344, 1360, 1383, 1454, 1480, 1483, 1507, 1518, 1531, 1553, 1618, 1624, 1646, 1655, 1666, 1678, 3023, 3091, 3136, 3139, 3150, 3158, 3159, 3172, 3174, 3182, 3189, 3191, 3199, 3207, 3209, 3220
Zero-point energy: 175.9 kcal/mol
Entropy at 298.15 K (vibrations below 60 cm^-1 counted as 60): 537.1 J/(mol K)
Rotational constants (GHz): 2.444, 0.100, 0.096

COc1ccc(/C=C/C=C\c2ccccc2)cc1, C17H16O:

34
COc1ccc(/C=C/C=C\c2ccccc2)cc1 C17H16O
H 3.99 -3.22 0.88
H -2.15 -1.83 -2.23
C 3.72 -1.14 1.36
C -3.05 1.49 0.12
C -3.19 -0.06 -1.86
C -3.27 2.74 0.69
H 3.17 0.90 1.68
C 0.03 -1.54 -0.77
C 2.15 -2.45 0.10
C 5.75 -2.02 2.19
C -4.01 2.27 -1.94
H -3.97 -0.37 -2.54
H 6.08 -2.38 1.22
C -3.85 3.76 -0.05
H -4.68 4.31 -1.96
H 6.60 -1.65 2.75
O 4.87 -0.92 2.06
C -3.40 1.24 -1.22
C 2.87 -0.04 1.23
H 1.05 0.72 0.45
H -3.01 2.90 1.73
H -0.81 0.38 -0.53
C 3.36 -2.36 0.79
C 1.68 -0.15 0.54
H 5.28 -2.84 2.75
H 1.87 -3.40 -0.34
H -4.30 2.09 -2.97
C -4.22 3.52 -1.37
H -2.64 0.69 0.72
H -0.12 -2.53 -1.19
C 1.29 -1.37 -0.04
C -2.13 -0.88 -1.70
C -0.93 -0.61 -0.94
H -4.02 4.73 0.39

Vibrational wavenumbers, cm⁻¹: 20, 28, 43, 59, 97, 104, 168, 171, 201, 230, 265, 272, 288, 370, 398, 416, 422, 448, 471, 504, 515, 557, 581, 626, 647, 687, 712, 726, 745, 784, 787, 819, 830, 841, 862, 867, 882, 939, 948, 969, 978, 992, 1004, 1013, 1018, 1028, 1049, 1082, 1096, 1108, 1131, 1172, 1183, 1196, 1200, 1210, 1214, 1235, 1255, 1280, 1306, 1324, 1333, 1342, 1351, 1357, 1441, 1458, 1479, 1480, 1506, 1517, 1530, 1553, 1616, 1622, 1643, 1652, 1661, 1678, 3022, 3090, 3135, 3143, 3158, 3164, 3174, 3174, 3178, 3182, 3189, 3192, 3199, 3207, 3208, 3221
Zero-point energy: 176.2 kcal/mol
Entropy at 298.15 K (vibrations below 60 cm^-1 counted as 60): 533.7 J/(mol K)
Rotational constants (GHz): 1.064, 0.142, 0.128

COc1ccc(/C=C\C=C\c2ccccc2)cc1, C17H16O:

34
COc1ccc(/C=C\C=C\c2ccccc2)cc1 C17H16O
O -1.09 -4.41 -2.25
H 0.38 -3.17 -0.31
C -0.23 -1.14 -3.53
H -1.30 -2.87 -4.23
H 1.43 3.47 0.34
H -1.41 -6.12 -1.26
C 0.75 3.60 2.87
C 0.56 1.68 -0.33
H 1.48 4.32 2.53
H -1.86 1.03 4.08
H 1.29 -0.92 -0.52
C 0.28 2.63 1.97
H 0.68 4.39 4.86
C 1.00 0.81 -2.62
H -0.06 0.83 -0.09
C -0.64 2.71 4.63
C 1.08 1.77 -1.68
C -0.67 1.71 2.43
C 0.30 3.63 4.19
H -0.99 2.74 5.65
C -0.55 -3.16 -2.26
C 0.69 -1.32 -1.33
C 0.18 -2.61 -1.21
H -1.08 0.97 1.76
H -1.36 -4.68 -0.21
C -0.91 -5.17 -1.08
C 0.48 -0.55 -2.47
H 1.35 1.07 -3.62
H 0.15 -5.36 -0.88
H 1.54 2.71 -1.95
C -0.75 -2.42 -3.42
C -1.12 1.75 3.74
C 0.79 2.63 0.60
H -0.39 -0.57 -4.43

Vibrational wavenumbers, cm⁻¹: 18, 25, 39, 74, 82, 108, 149, 171, 216, 250, 264, 280, 308, 322, 395, 408, 422, 446, 476, 514, 520, 557, 606, 627, 640, 670, 700, 721, 756, 771, 789, 829, 838, 851, 856, 862, 880, 929, 961, 970, 982, 986, 1001, 1014, 1016, 1030, 1050, 1081, 1096, 1110, 1129, 1172, 1183, 1196, 1200, 1210, 1213, 1231, 1252, 1289, 1296, 1328, 1337, 1339, 1347, 1361, 1435, 1454, 1480, 1485, 1506, 1517, 1531, 1552, 1615, 1623, 1643, 1652, 1660, 1679, 3022, 3090, 3138, 3143, 3158, 3163, 3172, 3176, 3177, 3182, 3190, 3192, 3198, 3206, 3208, 3219
Zero-point energy: 176.1 kcal/mol
Entropy at 298.15 K (vibrations below 60 cm^-1 counted as 60): 533.5 J/(mol K)
Rotational constants (GHz): 0.748, 0.167, 0.140

CP(C)Nc1ncnnc1OC(=O)c1cc(S(C)(=O)=O)ncn1, C11H13N6O4PS:

36
CP(C)Nc1ncnnc1OC(=O)c1cc(S(C)(=O)=O)ncn1 C11H13N6O4PS
C 1.38 3.22 3.44
C 0.30 -1.54 -2.70
S 1.09 -3.38 -4.58
C -0.04 -3.44 -0.85
P 0.60 1.61 3.81
N -2.53 2.16 -0.32
O -0.06 1.10 -1.68
H -1.31 2.98 4.50
N -2.91 3.39 0.08
H 0.65 3.97 3.14
N -0.36 -2.20 -0.50
C -2.36 3.85 1.19
H 2.13 3.09 2.66
H 2.00 -5.32 -3.62
H -0.29 2.46 5.86
H -0.10 0.35 1.95
O 1.63 -2.22 -5.21
O 0.01 -4.10 -5.17
N -0.25 1.27 2.33
O -1.30 0.25 0.01
C -1.11 2.02 1.61
H 2.72 -4.88 -5.20
H 1.89 3.55 4.35
C -0.49 0.17 -1.08
H -0.16 -4.20 -0.10
H -1.41 1.31 5.12
C 0.56 -2.87 -2.95
H 3.20 -3.98 -3.73
C -1.66 1.52 0.40
C -0.74 2.15 4.92
C -0.19 -1.26 -1.43
H -2.67 4.84 1.48
H 0.47 -0.77 -3.44
N -1.48 3.23 2.00
C 2.40 -4.51 -4.23
N 0.41 -3.83 -2.04

Vibrational wavenumbers, cm⁻¹: 8, 16, 29, 30, 47, 55, 78, 107, 119, 133, 148, 165, 182, 191, 196, 199, 208, 223, 272, 278, 288, 320, 333, 337, 339, 383, 412, 456, 472, 506, 521, 540, 573, 582, 613, 620, 632, 687, 725, 732, 742, 748, 775, 795, 808, 816, 836, 856, 878, 898, 929, 940, 960, 976, 977, 980, 981, 990, 1005, 1075, 1100, 1147, 1178, 1194, 1211, 1252, 1271, 1313, 1324, 1325, 1332, 1351, 1370, 1390, 1406, 1425, 1454, 1456, 1465, 1468, 1476, 1486, 1488, 1508, 1584, 1591, 1612, 1617, 1822, 3040, 3040, 3065, 3124, 3125, 3150, 3151, 3170, 3189, 3206, 3207, 3233, 3601
Zero-point energy: 161.0 kcal/mol
Entropy at 298.15 K (vibrations below 60 cm^-1 counted as 60): 664.9 J/(mol K)
Rotational constants (GHz): 0.500, 0.089, 0.082

NCc1cccc(S)c1, C7H9NS:

18
NCc1cccc(S)c1 C7H9NS
H 1.47 2.52 -1.57
H -0.21 -1.61 2.16
S -1.10 3.40 -0.44
H -0.92 -3.56 1.08
H -1.77 -1.28 1.42
H 1.61 -1.53 -0.18
H -1.10 -2.81 -0.35
C 1.11 -0.57 -0.24
C -0.73 -1.53 1.20
C -0.20 1.88 -0.39
H 2.63 0.35 -1.44
H -1.73 0.95 0.79
C 1.02 1.71 -1.02
H -0.30 4.02 -1.30
C 1.67 0.48 -0.94
C -0.12 -0.41 0.40
N -0.56 -2.81 0.51
C -0.77 0.82 0.31

Vibrational wavenumbers, cm⁻¹: 36, 95, 151, 185, 201, 270, 294, 399, 428, 447, 516, 608, 693, 706, 791, 843, 858, 897, 914, 937, 995, 1000, 1017, 1078, 1106, 1134, 1179, 1187, 1244, 1286, 1331, 1344, 1420, 1465, 1511, 1520, 1624, 1645, 1659, 2718, 2997, 3058, 3166, 3180, 3195, 3211, 3502, 3592
Zero-point energy: 91.0 kcal/mol
Entropy at 298.15 K (vibrations below 60 cm^-1 counted as 60): 395.7 J/(mol K)
Rotational constants (GHz): 2.944, 0.799, 0.645